Geometry and vibrations, calculated (gas phase, Å, at the energy minimum)

CN(C)CN(C)c1[nH]nnc1C(=O)N(c1ncon1)P(C)C, C11H19N8O2P

41
C11H19N8O2P
H 0.9173 1.0086 -1.7380
H 1.1766 5.1860 3.1332
N -2.6323 -3.4169 -1.6783
N -0.3672 -0.9384 1.7177
O -2.0438 -3.5081 -3.8040
H -0.0905 -5.0103 1.5320
C 0.5463 4.9549 2.2773
H -0.4771 4.8241 2.6247
H -0.8806 3.4467 0.8768
H 1.3976 -4.0133 -2.0604
C -2.9472 -3.8015 -2.8691
O -1.5112 -0.2281 -1.5035
N -0.0147 -0.1415 2.6705
N 0.3047 1.0393 2.0952
C -0.3048 -0.2838 0.5160
P 0.4885 -3.2139 0.0514
C 0.1351 1.0106 0.7557
H 3.0293 4.0627 2.0862
H 1.5866 -5.1723 -0.7391
H -1.4731 -4.6244 0.4801
C -0.6610 -4.2021 1.0712
H -1.0642 -3.5637 1.8534
H 0.5752 5.8102 1.5874
N -0.6429 -2.2403 -0.8892
C 0.4497 1.9525 -1.4687
H -0.5539 1.9637 -1.8930
C 2.4002 3.8732 1.2192
H 2.7285 2.9546 0.7389
N -1.0063 -2.8460 -3.1439
H 0.2704 4.1209 -0.2961
H -3.8341 -4.3200 -3.1900
H 0.6465 1.8376 2.6133
C -0.8567 -0.8787 -0.7091
C -1.4132 -2.8171 -1.9047
H 2.5211 4.7052 0.5106
C 0.1546 3.3972 0.5224
H 1.0432 2.7624 -1.8890
H 0.0297 -5.0357 -1.5709
C 0.8940 -4.4756 -1.2138
N 1.0162 3.7291 1.6493
N 0.4636 2.0921 -0.0216

Harmonic vibrations (cm^-1): 20, 29, 35, 43, 58, 68, 86, 92, 110, 120, 126, 171, 186, 198, 207, 224, 236, 239, 249, 250, 258, 272, 301, 318, 345, 357, 374, 394, 400, 418, 464, 503, 543, 561, 628, 662, 674, 695, 719, 723, 737, 775, 787, 802, 838, 869, 883, 904, 912, 928, 972, 975, 984, 1004, 1019, 1037, 1048, 1063, 1068, 1071, 1125, 1137, 1146, 1156, 1180, 1211, 1240, 1254, 1274, 1295, 1306, 1308, 1315, 1331, 1340, 1362, 1378, 1394, 1430, 1441, 1456, 1462, 1466, 1473, 1479, 1486, 1494, 1497, 1500, 1508, 1510, 1512, 1521, 1525, 1531, 1590, 1650, 1721, 2960, 2963, 2970, 3026, 3029, 3031, 3041, 3085, 3093, 3112, 3117, 3119, 3132, 3138, 3138, 3141, 3151, 3275, 3557
Zero-point energy: 204.6 kcal/mol
Entropy at 298.15 K (vibrations below 60 cm^-1 counted as 60): 667.0 J/(mol K)
Rotational constants (GHz): 0.563, 0.139, 0.124

CC(=O)N[C@@H]1CCCC[C@@H]1O, C8H15NO2

26
C8H15NO2
C 0.0547 -0.3553 -0.1808
H 3.9798 -0.6733 0.4708
C -2.1798 -0.3893 0.9640
H -0.4530 -1.5637 1.5056
H 0.2157 1.0429 -1.7869
H -2.5437 -1.2157 0.3470
H -0.5418 0.2711 2.9037
H -0.2253 -1.1654 -0.8561
O -0.1360 0.4062 2.0459
H -2.1550 0.3090 -1.7138
H -2.2517 1.7594 0.9680
H -2.6647 -0.4881 1.9386
C -1.8173 1.0905 -1.0263
O 1.9308 -1.2558 -2.0228
C -0.3095 0.9758 -0.8342
C -2.5400 0.9392 0.3074
C 3.7951 -0.8168 -0.5916
N 1.4791 -0.4759 0.0495
H -3.6200 0.9999 0.1696
H 1.8437 -0.0631 0.8904
H -2.0648 2.0465 -1.4883
H 4.2453 0.0055 -1.1449
H 4.2642 -1.7388 -0.9235
C 2.3260 -0.8750 -0.9326
H 0.0449 1.7879 -0.1956
C -0.6766 -0.5577 1.1369

Harmonic vibrations (cm^-1): 48, 64, 89, 96, 159, 205, 260, 264, 302, 316, 381, 388, 461, 499, 508, 575, 615, 657, 686, 806, 825, 873, 901, 923, 974, 983, 1007, 1022, 1048, 1060, 1090, 1100, 1135, 1160, 1171, 1221, 1240, 1269, 1284, 1293, 1342, 1351, 1374, 1377, 1388, 1399, 1405, 1408, 1445, 1480, 1485, 1490, 1495, 1495, 1507, 1547, 1738, 3012, 3021, 3027, 3040, 3043, 3056, 3065, 3074, 3082, 3090, 3102, 3136, 3154, 3638, 3848
Zero-point energy: 144.5 kcal/mol
Entropy at 298.15 K (vibrations below 60 cm^-1 counted as 60): 443.1 J/(mol K)
Rotational constants (GHz): 2.129, 0.668, 0.577

CC(C)/C=C/c1cccc(CC(=O)O)c1, C13H16O2

31
C13H16O2
C 1.8251 -2.0892 -1.8967
C -0.9912 1.7683 1.6006
H 0.5166 -3.7685 -1.5000
H 0.0384 -2.8096 -2.9016
C 3.0466 -2.6700 -1.1863
C -0.7061 3.3691 -0.1761
C 0.8957 0.1531 -1.2637
C -0.0239 2.4168 -0.9236
C 0.1801 1.1261 -0.4291
C -0.3109 0.8212 0.8449
H -1.6604 2.2847 3.5717
H 3.5701 -3.3744 -1.8332
H 2.7434 -3.2053 -0.2849
H 1.4217 -3.9072 -3.0075
O -3.0485 -0.4822 2.8419
C 1.0951 -1.1416 -0.9951
C 0.8934 -3.2088 -2.3580
H -0.8656 0.7001 3.4623
H 0.7091 -1.5744 -0.0755
H -1.7308 3.7837 1.6664
H 2.1626 -1.5308 -2.7738
O -3.8638 1.5918 2.6047
C -2.8675 0.7062 2.8123
H 0.3571 2.6718 -1.9039
C -1.5347 1.3934 2.9601
C -1.1938 3.0478 1.0833
H -0.1634 -0.1675 1.2601
H 1.2844 0.5468 -2.1984
H -0.8562 4.3622 -0.5758
H -4.6659 1.0716 2.4696
H 3.7431 -1.8852 -0.8947

Harmonic vibrations (cm^-1): 8, 14, 36, 66, 77, 90, 96, 222, 229, 238, 256, 261, 278, 356, 392, 406, 428, 457, 495, 512, 569, 598, 614, 636, 704, 733, 786, 822, 859, 870, 885, 920, 932, 932, 939, 968, 974, 989, 991, 995, 1017, 1108, 1135, 1137, 1167, 1177, 1189, 1204, 1239, 1259, 1290, 1318, 1323, 1334, 1346, 1350, 1384, 1390, 1400, 1419, 1480, 1485, 1494, 1496, 1508, 1516, 1523, 1631, 1653, 1706, 1816, 3028, 3029, 3034, 3081, 3100, 3105, 3116, 3118, 3127, 3136, 3145, 3175, 3180, 3185, 3202, 3771
Zero-point energy: 163.9 kcal/mol
Entropy at 298.15 K (vibrations below 60 cm^-1 counted as 60): 524.0 J/(mol K)
Rotational constants (GHz): 0.900, 0.279, 0.232